Conformers of CC(=O)n1nnc(C=O)n1 (computed, gas phase, atoms numbered as in the SMILES, hydrogens last, ±0.4 kJ/mol)

{"conformer": "1", "shape": "C1-C2-N4-N5 0°; N6-C7-C8-O9 0°", "relative_energy_kj_per_mol": 0.00}
{"conformer": "2", "shape": "C1-C2-N4-N5 -179°; N6-C7-C8-O9 179°", "relative_energy_kj_per_mol": 0.73}
{"conformer": "3", "shape": "C1-C2-N4-N5 -180°; N6-C7-C8-O9 0°", "relative_energy_kj_per_mol": 3.74}